Computed positions (Å), relaxed molecules. Atoms in the order of the SMILES, hydrogens last

atom,x (Å),y (Å),z (Å)
C1,1.753,1.251,-0.972
C2,0.817,0.763,-0.391
C3,-0.330,0.175,0.305
C4,-0.511,0.680,1.707
C5,0.218,1.636,2.273
O6,-0.215,-1.246,0.408
C7,-0.398,-1.962,-0.728
C8,-0.590,-1.485,-1.958
Br9,-0.856,-2.679,-3.388
H10,2.580,1.672,-1.486
H11,-1.238,0.395,-0.270
H12,-1.317,0.199,2.245
H13,1.027,2.115,1.741
H14,0.014,1.958,3.283
H15,-0.374,-3.023,-0.526
H16,-0.583,-0.448,-2.243

SMILES: C#C[C@H](C=C)O/C=C/Br

atom,x (Å),y (Å),z (Å)
N1,1.732,-2.486,-1.680
C2,1.700,-1.080,-1.574
C3,0.721,-0.374,-1.061
C4,-0.232,0.328,-0.497
C5,-0.331,0.597,0.955
C6,-1.699,0.670,1.584
C7,-0.892,1.921,1.409
H8,0.821,-2.901,-1.563
H9,2.145,-2.798,-2.545
H10,2.606,-0.587,-1.904
H11,-1.017,0.756,-1.116
H12,0.460,0.170,1.555
H13,-1.813,0.272,2.581
H14,-2.548,0.523,0.933
H15,-1.198,2.614,0.639
H16,-0.456,2.375,2.285

SMILES: NC=C=CC1CC1

atom,x (Å),y (Å),z (Å)
N1,-2.378,-0.205,0.248
C2,-1.374,0.677,0.851
C3,-0.122,0.736,-0.004
C4,0.852,1.804,0.484
O5,2.152,1.384,0.048
C6,2.147,0.052,-0.186
O7,3.147,-0.532,-0.509
C8,0.761,-0.517,0.008
B9,0.417,-1.737,-0.981
O10,1.406,-2.419,-1.600
O11,-0.864,-2.111,-1.186
H12,-2.841,0.266,-0.520
H13,-3.099,-0.436,0.919
H14,-1.115,0.275,1.831
H15,-1.755,1.692,1.010
H16,-0.408,0.967,-1.035
H17,0.858,1.866,1.576
H18,0.670,2.792,0.071
H19,0.765,-0.936,1.024
H20,2.270,-2.048,-1.380
H21,-1.490,-1.571,-0.669

SMILES: NC[C@H]1COC(=O)[C@@H]1B(O)O